## Geometry (computed, gas phase, Å, at the energy minimum)

22
C10H9NO2
H 2.876 -2.427 2.263
C 2.000 -1.523 -0.859
C -1.180 1.130 1.811
O 0.718 0.109 -2.734
H 2.235 -1.646 -1.906
H -2.929 2.287 1.618
C -0.358 0.384 1.337
C 2.348 -1.940 1.453
H -2.724 1.153 -2.035
C -1.740 0.927 -2.429
H -1.809 0.248 -3.274
C 2.715 -2.169 0.131
N 1.360 -1.128 1.818
H -1.722 2.943 2.727
C 0.657 -0.504 0.855
C 0.219 -0.044 -1.645
C 0.941 -0.689 -0.510
C -2.185 2.025 2.369
H 3.535 -2.830 -0.105
O -1.032 0.306 -1.350
H -2.693 1.553 3.207
H -1.230 1.834 -2.741

Structure: CC#Cc1ncccc1C(=O)OC